## Proton affinities of N#Cc1nnc(N)[nH]1 (calculated, isolated molecules, 298.15 K, ±0.5 kcal/mol)

ion formed: atom, proton affinity (kcal/mol)
N#Cc1n[nH+]c(N)[nH]1: N, 213.2
[NH+]#Cc1nnc(N)[nH]1: N, 187.7
N#Cc1nnc([NH3+])[nH]1: N, 180.5